**Geometry, computed (isolated molecules, Å, at the energy minimum)**

**O=C(N[C@H]1CNc2ccccc2C1)[C@H]1CS1, C12H14N2OS**

30
O=C(N[C@H]1CNc2ccccc2C1)[C@H]1CS1
O 3.18 -0.37 1.23
C 2.05 -0.42 1.68
N 1.01 -1.02 1.06
C 1.12 -1.49 -0.30
C -0.08 -2.37 -0.60
N -1.28 -1.59 -0.35
C -1.37 -0.33 -0.96
C -2.61 0.29 -1.08
C -2.72 1.57 -1.61
C -1.57 2.24 -2.03
C -0.34 1.62 -1.91
C -0.21 0.33 -1.39
C 1.14 -0.33 -1.29
C 1.74 0.29 2.97
C 0.83 1.47 2.91
S 0.15 0.05 3.80
H 0.10 -0.98 1.49
H 2.04 -2.07 -0.39
H -0.02 -2.72 -1.63
H -0.10 -3.24 0.06
H -2.14 -2.12 -0.39
H -3.50 -0.23 -0.74
H -3.69 2.03 -1.70
H -1.64 3.23 -2.45
H 0.56 2.13 -2.23
H 1.90 0.38 -0.99
H 1.44 -0.71 -2.27
H 2.60 0.36 3.62
H 0.35 1.68 1.96
H 1.07 2.32 3.52

Rotational constants (GHz): 0.716, 0.343, 0.309

**O=C(N[C@H]1CNc2ccccc2C1)[C@@H]1CS1, C12H14N2OS**

30
O=C(N[C@H]1CNc2ccccc2C1)[C@@H]1CS1
O 2.77 1.23 -1.38
C 1.65 0.91 -1.75
N 0.55 1.01 -0.98
C 0.64 1.44 0.40
C -0.75 1.85 0.86
N -1.64 0.71 0.67
C -1.24 -0.50 1.25
C -2.19 -1.50 1.47
C -1.81 -2.74 1.97
C -0.47 -3.00 2.25
C 0.47 -2.00 2.02
C 0.11 -0.75 1.53
C 1.15 0.32 1.31
C 1.44 0.44 -3.17
C 0.55 1.23 -4.06
S -0.08 -0.41 -3.64
H -0.30 0.56 -1.29
H 1.32 2.28 0.45
H -0.69 2.17 1.91
H -1.12 2.68 0.26
H -2.61 0.92 0.83
H -3.23 -1.31 1.24
H -2.56 -3.50 2.14
H -0.17 -3.96 2.63
H 1.52 -2.19 2.22
H 1.44 0.76 2.27
H 2.05 -0.11 0.87
H 2.35 0.04 -3.60
H 0.85 1.36 -5.08
H 0.01 2.06 -3.61

Rotational constants (GHz): 0.784, 0.308, 0.282

**CN(C)C/C=N/CBr, C5H11BrN2**

19
CN(C)C/C=N/CBr
C 1.64 0.51 0.47
N 1.00 -0.79 0.45
C 1.52 -1.63 1.51
C -0.45 -0.65 0.57
C -1.02 -0.06 -0.68
N -1.77 0.97 -0.65
C -2.25 1.41 -1.93
Br -1.37 3.08 -2.40
H 1.48 1.04 1.42
H 2.71 0.39 0.32
H 1.25 1.14 -0.33
H 1.33 -1.20 2.51
H 2.59 -1.74 1.39
H 1.06 -2.61 1.47
H -0.75 -0.03 1.43
H -0.87 -1.65 0.70
H -0.74 -0.56 -1.62
H -2.05 0.73 -2.75
H -3.31 1.66 -1.86

Rotational constants (GHz): 3.648, 0.467, 0.425

**CSCNC(=O)NCc1ccccc1, C10H14N2OS**

28
CSCNC(=O)NCc1ccccc1
C 0.34 -2.74 0.20
S -1.20 -3.62 0.52
C -1.92 -2.51 1.75
N -2.25 -1.20 1.25
C -1.38 -0.15 1.45
O -0.49 -0.19 2.28
N -1.64 0.96 0.68
C -0.65 2.03 0.63
C 0.45 1.76 -0.37
C 0.40 2.32 -1.64
C 1.39 2.04 -2.58
C 2.44 1.20 -2.25
C 2.50 0.63 -0.98
C 1.51 0.91 -0.04
H 0.89 -3.33 -0.52
H 0.92 -2.63 1.11
H 0.14 -1.76 -0.23
H -1.23 -2.37 2.58
H -2.82 -3.01 2.11
H -2.83 -1.17 0.42
H -2.18 0.82 -0.15
H -1.16 2.95 0.38
H -0.24 2.12 1.63
H -0.41 2.99 -1.90
H 1.33 2.49 -3.57
H 3.21 0.98 -2.98
H 3.32 -0.02 -0.72
H 1.55 0.48 0.95

Rotational constants (GHz): 0.983, 0.363, 0.301